Calculated reaction thermochemistry (isolated molecules, 298.15 K, machine-learned potential, ±0.9 kcal/mol)

reaction: type | heat of reaction (kcal/mol) | ΔG (kcal/mol)
O=[N+]([O-])c1nc(OC(F)(F)F)c(Cl)o1 + hydrogen chloride (Cl) = O=[N+]([O-])c1nc(OC(F)(F)F)co1 + chlorine (ClCl): reverse of the chlorination of the aromatic ring | 23.5 | 23.0
Nc1nc(OC(F)(F)F)co1 + 2 water (O) = O=[N+]([O-])c1nc(OC(F)(F)F)co1 + 3 hydrogen ([H][H]): reverse of the reduction of the nitro group with hydrogen | 128.1 | 124.8
O=[N+]([O-])c1nc(OC(F)(F)F)c([N+](=O)[O-])o1 + water (O) = O=[N+]([O-])c1nc(OC(F)(F)F)co1 + nitric acid (O[N+](=O)[O-]): reverse of the nitration of the aromatic ring with nitric acid | 15.9 | 14.7
Nc1nc2c(c3ncoc13)CCC2 + 2 water (O) = O=[N+]([O-])c1nc2c(c3ncoc13)CCC2 + 3 hydrogen ([H][H]): reverse of the reduction of the nitro group with hydrogen | 120.0 | 116.6
O=[N+]([O-])c1nc2c(c3nc(Cl)oc13)CCC2 + hydrogen chloride (Cl) = O=[N+]([O-])c1nc2c(c3ncoc13)CCC2 + chlorine (ClCl): reverse of the chlorination of the aromatic ring | 25.8 | 25.3
O=[N+]([O-])c1nc2c3c(nc([N+](=O)[O-])c2o1)CCC3 + water (O) = O=[N+]([O-])c1nc2c(c3ncoc13)CCC2 + nitric acid (O[N+](=O)[O-]): reverse of the nitration of the aromatic ring with nitric acid | 15.8 | 14.5
O=[N+]([O-])c1nc2c(c3ncoc13)C(Cl)CC2 + hydrogen chloride (Cl) = O=[N+]([O-])c1nc2c(c3ncoc13)CCC2 + chlorine (ClCl): reverse of the chlorination of a saturated carbon | 28.7 | 28.1